Bonds broken and formed (computed, gas phase, 298.15 K, bond dissociation enthalpies in kJ/mol, ±2 kJ/mol)

CC(C)CCCCCC#N + ClCl → CC(C)CCCCCl + N#CCCl; broken C-C in CC(C)CCCCCC#N 349.7, Cl-Cl in ClCl 242.0; formed C-Cl in CC(C)CCCCCl 356.2, C-Cl in N#CCCl 297.3; ΔH 591.7 - 653.5 = -61.8 kJ/mol

CC(C)CCCCCC(C)C + ClCl → CC(C)CCCCCCl + CC(C)Cl; broken C-C in CC(C)CCCCCC(C)C 361.9, Cl-Cl in ClCl 242.0; formed C-Cl in CC(C)CCCCCCl 356.1, C-Cl in CC(C)Cl 356.8; ΔH 603.9 - 712.9 = -109.0 kJ/mol

CC(C)CCCCCCN + N → CC(C)CCCCN + CCN; broken C-C in CC(C)CCCCCCN 371.3, N-H in N 448.6; formed C-N in CC(C)CCCCN 356.9, C-H in CCN 425.7; ΔH 819.9 - 782.6 = 37.3 kJ/mol

CC(C)CCCCCCl + N → CC(C)CN + CCCCCl; broken C-C in CC(C)CCCCCCl 370.6, N-H in N 448.6; formed C-N in CC(C)CN 358.1, C-H in CCCCCl 423.9; ΔH 819.2 - 782.0 = 37.2 kJ/mol

CC(C)CCCCCS + [H][H] → CCCS + CCC(C)C; broken C-C in CC(C)CCCCCS 370.2, H-H in [H][H] 435.4; formed C-H in CCCS 424.3, C-H in CCC(C)C 423.4; ΔH 805.6 - 847.7 = -42.1 kJ/mol

CC(C)CCCCCS(C)(=O)=O + [H][H] → CCCC(C)C + CCS(C)(=O)=O; broken C-C in CC(C)CCCCCS(C)(=O)=O 370.4, H-H in [H][H] 435.4; formed C-H in CCCC(C)C 424.0, C-H in CCS(C)(=O)=O 422.7; ΔH 805.8 - 846.7 = -40.9 kJ/mol

CCCCCCCC(=O)O + CCl → CCCC(=O)O + CCCCCCl; broken C-C in CCCCCCCC(=O)O 370.9, C-Cl in CCl 349.7; formed C-C in CCCC(=O)O 375.6, C-Cl in CCCCCCl 356.0; ΔH 720.6 - 731.6 = -11.0 kJ/mol